Computed bond lengths and angles (isolated molecules, atoms numbered as in the SMILES, hydrogens last):

CC[C@@H]1Cc2c(ncnc2[C@](CN)(CO)OC)[C@@H]([N+](=O)[O-])C1

bond     length (Å)
C1-C2    1.523
C2-C3    1.530
C3-C4    1.529
C4-C5    1.512
C5:C6    1.395
C6:N7    1.336
N7:C8    1.323
C8:N9    1.331
N9:C10   1.335
C10-C11  1.527
C11-C12  1.531
C12-N13  1.462
C11-C14  1.546
C14-O15  1.407
C11-O16  1.416
O16-C17  1.419
C6-C18   1.508
C18-N19  1.505
N19=O20  1.220
N19-O21  1.219
C18-C22  1.521
C22-C3   1.525
C10:C5   1.409
C1-H23   1.091
C1-H24   1.090
C1-H25   1.089
C2-H26   1.093
C2-H27   1.093
C3-H28   1.093
C4-H29   1.085
C4-H30   1.093
C8-H31   1.082
C12-H32  1.096
C12-H33  1.090
N13-H34  1.012
N13-H35  1.010
C14-H36  1.090
C14-H37  1.089
O15-H38  0.968
C17-H39  1.087
C17-H40  1.094
C17-H41  1.089
C18-H42  1.087
C22-H43  1.090
C22-H44  1.091

angle      value (degrees)
C1-C2-C3   113.4
C2-C3-C4   113.2
C2-C3-C22  112.2
C4-C3-C22  108.6
C3-C4-C5   112.5
C4-C5-C6   120.3
C4-C5-C10  124.8
C6-C5-C10  114.9
C5-C6-N7   123.7
C5-C6-C18  122.3
N7-C6-C18  114.0
C6-N7-C8   116.0
N7-C8-N9   126.2
C8-N9-C10  117.6

CC[C@@H]1Cc2c[nH]nc2[C@@]1(NC)[C@H](Cl)Oc1nnsn1

bond      length (Å)
C1-C2     1.524
C2-C3     1.523
C3-C4     1.558
C4-C5     1.492
C5:C6     1.374
C6:N7     1.363
N7:N8     1.350
N8:C9     1.325
C9-C10    1.503
C10-N11   1.455
N11-C12   1.459
C10-C13   1.535
C13-Cl14  1.792
C13-O15   1.409
O15-C16   1.333
C16:N17   1.368
N17:N18   1.296
N18:S19   1.650
S19:N20   1.615
C10-C3    1.569
N20:C16   1.314
C9:C5     1.395
C1-H21    1.089
C1-H22    1.091
C1-H23    1.090
C2-H24    1.091
C2-H25    1.092
C3-H26    1.092
C4-H27    1.093
C4-H28    1.089
C6-H29    1.076
N7-H30    1.003
N11-H31   1.012
C12-H32   1.088
C12-H33   1.096
C12-H34   1.088
C13-H35   1.085

angle      value (degrees)
C1-C2-C3   111.7
C2-C3-C4   112.5
C2-C3-C10  115.9
C4-C3-C10  106.5
C3-C4-C5   102.3
C4-C5-C6   144.8
C4-C5-C9   110.8
C6-C5-C9   104.4
C5-C6-N7   105.5
C6-N7-N8   113.9
N7-N8-C9   102.4
N8-C9-C10  133.5
N8-C9-C5   113.8
C10-C9-C5  112.7